**Conformers (computed, isolated molecules, atoms numbered as in the SMILES, hydrogens last, ±0.1 kcal/mol)**

Fc1cccc(Oc2ccccn2)c1:

conformer	shape	ΔE (kcal/mol)
1	C5-C6-O7-C8 -120°; C6-O7-C8-C9 -167°	0.00
2	C5-C6-O7-C8 180°; C6-O7-C8-C9 180°	1.56
3	C5-C6-O7-C8 61°; C6-O7-C8-C9 22°	1.76

N#C[C@@H]1CCC[C@@H](CO)C1:

conformer	shape	ΔE (kcal/mol)
1	C6-C7-C8-O9 63°; C7-C8-O9-H21 -180°; C2 on C3 axial; C8 on C7 equatorial	0.00
2	C6-C7-C8-O9 -178°; C7-C8-O9-H21 66°; C2 on C3 axial; C8 on C7 equatorial	0.02
3	C6-C7-C8-O9 -60°; C7-C8-O9-H21 -178°; C2 on C3 axial; C8 on C7 equatorial	0.52
4	C6-C7-C8-O9 62°; C7-C8-O9-H21 82°; C2 on C3 axial; C8 on C7 equatorial	0.80
5	C6-C7-C8-O9 -178°; C7-C8-O9-H21 178°; C2 on C3 equatorial; C8 on C7 axial	1.88

O=C(O)c1ncc(O)cn1:

conformer	shape	ΔE (kcal/mol)
1	O1-C2-O3-H11 180°; O1-C2-C4-N5 0°; C6-C7-O8-H13 1°; hydrogen bond O3-H···N10 1.99 Å	0.00
2	O1-C2-O3-H11 0°; O1-C2-C4-N5 178°; C6-C7-O8-H13 179°	2.31

CS(=O)(=O)/C(Cc1ccc([N+](=O)[O-])cc1)=N/O:

conformer	shape	ΔE (kcal/mol)
1	C1-S2-C5-C6 -175°; S2-C5-C6-C7 109°; C5-C6-C7-C8 110°; C9-C10-N11-O12 -180°; C5-N16-O17-H27 -180°	0.00
2	C1-S2-C5-C6 -178°; S2-C5-C6-C7 108°; C5-C6-C7-C8 -74°; C9-C10-N11-O12 178°; C5-N16-O17-H27 -179°	0.00